**Geometry and vibrations (calculated, gas phase, Å, at the energy minimum)**

CO/C=C\C(=O)OCS, C5H8O3S:

17
CO/C=C\C(=O)OCS
O 0.235 -1.363 1.469
H -0.317 1.877 1.050
S 0.984 1.303 -3.615
H -1.031 2.437 -3.171
H 1.290 -1.789 3.206
C -0.191 0.851 0.745
O -0.188 -0.529 -1.211
C 0.045 -0.063 1.699
H 0.609 -3.160 2.304
H 1.139 0.024 -3.259
H -0.462 -2.123 3.269
C 0.428 -2.146 2.642
C -0.284 0.552 -0.683
C -0.602 1.516 -2.790
H -1.245 0.670 -3.011
H 0.095 0.248 2.739
O -0.507 1.696 -1.382

Vibrational wavenumbers, cm⁻¹: 34, 59, 87, 96, 140, 163, 270, 299, 332, 346, 383, 448, 630, 710, 748, 774, 810, 818, 900, 969, 1020, 1044, 1088, 1157, 1181, 1183, 1226, 1305, 1326, 1362, 1452, 1468, 1497, 1509, 1511, 1703, 1777, 2715, 3035, 3105, 3109, 3141, 3173, 3176, 3235
Zero-point energy: 80.8 kcal/mol
Entropy at 298.15 K (vibrations below 60 cm^-1 counted as 60): 427.1 J/(mol K)
Rotational constants (GHz): 3.911, 0.558, 0.518

CP(C)[C@@H]1C[C@H]1CO, C6H13OP:

21
CP(C)[C@@H]1C[C@H]1CO
C 1.388 2.222 0.897
H 0.953 -0.635 0.279
C 0.321 -0.019 -0.358
H 1.933 1.495 1.502
H 1.992 2.485 0.030
H -1.557 -0.304 -1.492
H -0.158 0.337 2.463
C -0.641 -2.270 -1.175
H 0.471 0.785 -2.430
H -1.795 0.392 1.772
H 1.231 3.125 1.486
H 0.381 -2.648 -1.056
P -0.231 1.563 0.332
H -1.058 -2.713 -2.078
C -0.605 -0.776 -1.283
O -1.469 -2.716 -0.112
H -1.133 1.813 2.578
H -1.188 -2.257 0.683
C 0.612 -0.108 -1.838
C -0.883 0.964 1.942
H 1.436 -0.736 -2.142

Vibrational wavenumbers, cm⁻¹: 45, 85, 122, 152, 196, 210, 227, 253, 292, 326, 355, 388, 476, 681, 712, 728, 806, 824, 869, 882, 914, 950, 965, 975, 1004, 1065, 1075, 1102, 1124, 1172, 1218, 1238, 1282, 1314, 1329, 1354, 1404, 1447, 1467, 1469, 1478, 1482, 1496, 1515, 2998, 3020, 3025, 3094, 3097, 3107, 3112, 3122, 3128, 3137, 3158, 3227, 3826
Zero-point energy: 113.7 kcal/mol
Entropy at 298.15 K (vibrations below 60 cm^-1 counted as 60): 418.4 J/(mol K)
Rotational constants (GHz): 2.801, 1.004, 0.815

CN(C)CC[C@@H](Cl)[N+](=O)[O-], C5H11ClN2O2:

21
CN(C)CC[C@@H](Cl)[N+](=O)[O-]
C -0.327 0.284 -1.285
H -0.506 0.692 2.679
H -1.950 0.190 1.777
Cl 2.162 -0.601 -1.944
H 0.587 -2.467 1.390
H -0.860 1.431 1.124
H -0.629 -0.029 -2.284
C 1.138 0.676 -1.308
H -1.662 -1.062 -0.281
H -1.048 -2.156 2.012
H -0.069 -1.737 -0.635
N 1.266 1.925 -2.150
O 1.504 1.829 -3.336
H -0.898 1.175 -1.024
H 1.496 0.945 -0.322
C -0.898 0.498 1.683
C -0.583 -0.839 -0.291
N -0.088 -0.523 1.038
O 1.047 2.962 -1.540
C -0.049 -1.719 1.861
H 0.368 -1.475 2.836

Vibrational wavenumbers, cm⁻¹: 30, 41, 48, 94, 184, 215, 248, 264, 274, 334, 366, 404, 434, 458, 539, 693, 731, 769, 823, 908, 942, 978, 1069, 1073, 1089, 1106, 1125, 1180, 1190, 1256, 1277, 1312, 1316, 1336, 1376, 1404, 1417, 1445, 1472, 1484, 1496, 1502, 1510, 1514, 1519, 1625, 2941, 2945, 2951, 3062, 3082, 3087, 3088, 3116, 3129, 3132, 3174
Zero-point energy: 108.0 kcal/mol
Entropy at 298.15 K (vibrations below 60 cm^-1 counted as 60): 441.5 J/(mol K)
Rotational constants (GHz): 1.788, 0.687, 0.556

CN(C)[C@@H]1C=C(c2ccc([N+](=O)[O-])cc2)C1, C12H14N2O2:

30
CN(C)[C@@H]1C=C(c2ccc([N+](=O)[O-])cc2)C1
H 1.565 0.966 -4.263
H -1.708 0.618 -1.048
C -0.768 1.095 -0.773
C 0.951 0.089 -4.003
C 0.099 -0.295 1.376
H -0.955 2.088 -0.363
H -1.891 1.625 -3.194
C 1.125 -1.079 1.918
O -1.180 -1.463 5.980
H 1.584 -0.643 -3.506
H 0.796 1.989 -2.087
H 2.026 -0.397 -1.088
C 0.298 1.020 -1.910
H 1.994 -1.309 1.318
C -0.086 -1.248 3.964
H -0.527 2.302 -4.108
N -0.183 -1.754 5.337
N -0.171 0.436 -3.149
O 0.741 -2.438 5.755
C 0.180 0.214 0.015
C -1.120 -0.475 3.462
H -1.431 0.910 -4.742
H -1.974 -0.258 4.083
H 0.579 -0.352 -4.926
C -1.019 -0.001 2.161
H -1.814 0.603 1.747
C 1.040 -1.561 3.212
H 1.819 -2.166 3.647
C 1.078 0.113 -0.983
C -1.047 1.371 -3.833

Vibrational wavenumbers, cm⁻¹: 33, 37, 58, 63, 97, 123, 208, 214, 232, 254, 263, 277, 346, 380, 408, 417, 430, 478, 498, 521, 535, 560, 638, 696, 723, 754, 781, 848, 861, 864, 878, 922, 940, 980, 987, 996, 1012, 1033, 1059, 1068, 1103, 1120, 1122, 1132, 1134, 1191, 1196, 1210, 1217, 1257, 1277, 1308, 1319, 1337, 1348, 1366, 1384, 1440, 1441, 1467, 1475, 1493, 1501, 1507, 1517, 1530, 1581, 1638, 1650, 1666, 2915, 2937, 2943, 3054, 3081, 3083, 3114, 3127, 3130, 3193, 3193, 3198, 3235, 3236
Zero-point energy: 152.7 kcal/mol
Entropy at 298.15 K (vibrations below 60 cm^-1 counted as 60): 509.5 J/(mol K)
Rotational constants (GHz): 2.124, 0.184, 0.173

O=C(COc1ccccn1)N(/C=N/O)c1csnc1OC(F)(F)F, C12H9F3N4O4S:

33
O=C(COc1ccccn1)N(/C=N/O)c1csnc1OC(F)(F)F
C -3.653 1.145 -0.235
O 1.457 -1.932 1.433
C 0.177 1.361 1.223
S -0.341 1.037 2.805
H -0.463 -1.902 -2.283
H 2.956 0.872 -1.810
C 1.105 -0.775 -1.505
C -2.215 1.487 -2.106
C -3.303 1.896 -1.361
O -1.083 -1.357 -0.382
C 2.503 1.027 -0.842
H -1.905 2.033 -2.987
H 0.004 2.301 0.725
N 2.865 1.921 -0.011
C 0.850 -0.745 1.731
N 0.264 -0.498 2.864
H -4.500 1.431 0.374
H 0.347 -2.657 -0.892
F 2.132 -3.932 1.826
H -3.863 2.772 -1.649
C -2.908 0.033 0.095
H -3.125 -0.584 0.953
H 4.151 3.257 0.153
C 1.497 -2.915 2.379
C -1.826 -0.281 -0.734
F 2.155 -2.541 3.462
F 0.287 -3.317 2.734
C 0.830 0.268 0.734
O 1.755 -0.893 -2.518
N -1.474 0.407 -1.800
C -0.060 -1.729 -1.288
O 3.933 2.652 -0.559
N 1.450 0.160 -0.530

Vibrational wavenumbers, cm⁻¹: 10, 20, 31, 39, 57, 65, 68, 85, 89, 122, 132, 144, 177, 216, 237, 253, 284, 310, 333, 347, 365, 386, 399, 419, 434, 448, 494, 512, 526, 539, 543, 573, 615, 627, 629, 640, 673, 709, 717, 750, 756, 796, 797, 820, 833, 868, 884, 914, 922, 964, 970, 983, 1008, 1009, 1029, 1044, 1058, 1104, 1118, 1123, 1161, 1214, 1240, 1260, 1269, 1277, 1289, 1301, 1314, 1323, 1345, 1362, 1399, 1432, 1445, 1463, 1475, 1512, 1514, 1610, 1625, 1649, 1704, 1759, 3088, 3149, 3186, 3196, 3212, 3217, 3222, 3254, 3850
Zero-point energy: 137.7 kcal/mol
Entropy at 298.15 K (vibrations below 60 cm^-1 counted as 60): 642.4 J/(mol K)
Rotational constants (GHz): 0.277, 0.193, 0.166

O=C(NCBr)c1cccc(F)c1, C8H7BrFNO:

19
O=C(NCBr)c1cccc(F)c1
C -1.192 -0.327 0.387
H 1.266 -1.154 -3.732
C 0.417 1.239 1.278
C 1.143 -0.174 -0.600
H -1.450 -1.135 -0.284
C -2.128 0.100 1.323
H -3.107 -0.356 1.353
Br 1.728 -3.232 -2.457
C 0.078 0.248 0.359
C -1.809 1.102 2.229
H 1.408 1.668 1.276
N 0.699 -0.675 -1.799
O 2.325 -0.049 -0.352
H 2.593 -0.895 -2.543
F -0.223 2.611 3.064
C -0.537 1.650 2.186
H -0.286 -0.798 -1.941
H -2.518 1.455 2.962
C 1.594 -1.277 -2.708

Vibrational wavenumbers, cm⁻¹: 25, 37, 64, 132, 170, 240, 274, 297, 371, 408, 439, 491, 502, 529, 581, 609, 670, 690, 761, 772, 810, 895, 915, 920, 988, 992, 1019, 1078, 1104, 1162, 1186, 1226, 1255, 1288, 1300, 1325, 1346, 1473, 1478, 1522, 1551, 1640, 1660, 1754, 3135, 3187, 3206, 3218, 3222, 3224, 3659
Zero-point energy: 86.9 kcal/mol
Entropy at 298.15 K (vibrations below 60 cm^-1 counted as 60): 444.1 J/(mol K)
Rotational constants (GHz): 2.005, 0.245, 0.228